Calculated enthalpies of isomers (isolated molecules, 298.15 K)

C9H13NO8 (±0.3 kcal/mol)

isomer,relative enthalpy (kcal/mol)
COC(=O)[C@@]1(NO)O[C@@]2(C)OCO[C@@H](C(=O)O)[C@H]21,0.0
COC(=O)[C@@]1(NO)O[C@@]2(C)OCO[C@H](C(=O)O)[C@H]21,0.0
COC(=O)[C@@]1(NO)O[C@@]2(C)OCO[C@H](C(=O)O)[C@@H]21,23.2
COC(=O)[C@@]1(NO)O[C@@]2(C)OCO[C@@H](C(=O)O)[C@@H]21,25.0

C10H18ClFN2O8S (±0.3 kcal/mol)

isomer,relative enthalpy (kcal/mol)
NCOCCS(=O)(=O)CO[C@@H]1[C@H](O)[C@@H]([N+](=O)[O-])C[C@@H](Cl)O[C@H]1F,0.0
NCOCCS(=O)(=O)CO[C@@H]1[C@@H](O)[C@H]([N+](=O)[O-])C[C@@H](Cl)O[C@@H]1F,0.2
NCOCCS(=O)(=O)CO[C@@H]1[C@@H](O)[C@H]([N+](=O)[O-])C[C@@H](Cl)O[C@H]1F,1.1
NCOCCS(=O)(=O)CO[C@@H]1[C@@H](O)[C@@H]([N+](=O)[O-])C[C@@H](Cl)O[C@H]1F,1.3

C7H11NO4 (±0.5 kcal/mol)

isomer,relative enthalpy (kcal/mol)
CC(=O)O[C@@H]1C[C@@H](CN)C(=O)O1,0.0
CO[C@@H]1C[C@H](NC(C)=O)OC1=O,10.9
COC(=O)N1C[C@@H](OC)CC1=O,14.9
CON1C[C@@H](OC(C)=O)CC1=O,46.1
CC(C)[C@@H]1C[C@@H]([N+](=O)[O-])C(=O)O1,70.2

C11H15NO2S (±0.2 kcal/mol)

isomer,relative enthalpy (kcal/mol)
C/N=C(/CS(C)(=O)=O)c1ccc(C)cc1,0.0
C/N=C(\CS(C)(=O)=O)c1ccc(C)cc1,1.1